Relaxed molecules: calculated positions (Å); atoms in the order of the SMILES, hydrogens last

# OCC[C@@H]1CC[C@H](CO)CC1

atom  x (Å)   y (Å)   z (Å)
O1    -3.253  -0.639  -1.646
C2    -2.971  -1.571  -0.607
C3    -2.341  -0.812  0.541
C4    -1.030  -0.123  0.182
C5    0.022   -1.116  -0.340
C6    1.458   -0.627  -0.111
C7    1.527   0.892   -0.197
C8    2.949   1.408   -0.177
O9    3.609   0.966   -1.356
C10   0.724   1.516   0.955
C11   -0.460  0.636   1.376
H12   -3.644  -1.113  -2.380
H13   -3.890  -2.056  -0.269
H14   -2.291  -2.349  -0.968
H15   -2.168  -1.514  1.362
H16   -3.059  -0.069  0.896
H17   -1.245  0.603   -0.606
H18   -0.142  -1.289  -1.406
H19   -0.115  -2.081  0.159
H20   2.137   -1.076  -0.834
H21   1.805   -0.929  0.882
H22   1.089   1.200   -1.151
H23   2.943   2.502   -0.126
H24   3.458   1.029   0.716
H25   4.516   1.277   -1.331
H26   1.385   1.672   1.813
H27   0.367   2.501   0.653
H28   -0.143  -0.090  2.130
H29   -1.235  1.248   1.842

# CC(C)(C)[C@H]1CCC[C@H]1OO

atom  x (Å)   y (Å)   z (Å)
C1    0.843   -0.492  -2.130
C2    -0.377  -0.027  -1.335
C3    -1.045  1.121   -2.095
C4    -1.379  -1.177  -1.228
C5    0.079   0.513   0.035
C6    -0.992  0.770   1.099
C7    -0.171  1.176   2.328
C8    1.180   0.436   2.183
C9    1.139   -0.264  0.823
O10   0.672   -1.609  0.935
O11   1.751   -2.362  1.554
H12   1.594   0.298   -2.191
H13   0.551   -0.753  -3.149
H14   1.300   -1.369  -1.673
H15   -0.348  1.946   -2.250
H16   -1.911  1.505   -1.554
H17   -1.387  0.779   -3.073
H18   -1.648  -1.514  -2.231
H19   -2.295  -0.861  -0.732
H20   -0.963  -2.022  -0.683
H21   0.567   1.476   -0.165
H22   -1.542  -0.151  1.296
H23   -1.710  1.533   0.805
H24   -0.007  2.253   2.321
H25   -0.678  0.935   3.261
H26   1.349   -0.298  2.968
H27   2.017   1.132   2.219
H28   2.109   -0.289  0.326
H29   1.300   -2.687  2.340

# O=C(O)/C=C/C=C\C=C\C(F)F

atom  x (Å)   y (Å)   z (Å)
O1    0.793   -2.017  -3.057
C2    1.166   -0.919  -3.390
O3    1.709   -0.669  -4.599
C4    1.093   0.301   -2.566
C5    0.580   0.244   -1.328
C6    0.477   1.397   -0.464
C7    -0.025  1.393   0.790
C8    -0.548  0.239   1.492
C9    -1.033  0.310   2.738
C10   -1.563  -0.884  3.441
F11   -0.880  -1.089  4.601
F12   -2.864  -0.686  3.793
H13   1.717   -1.511  -5.069
H14   1.465   1.221   -2.996
H15   0.233   -0.721  -0.981
H16   0.839   2.335   -0.867
H17   -0.045  2.330   1.335
H18   -0.542  -0.720  0.990
H19   -1.064  1.242   3.289
H20   -1.507  -1.797  2.849